# C52 fullerenes with a closed shell (±4 kcal/mol), calculated

cage: C52 no. 436, C52 no. 213, C52 no. 287, C52 no. 54
pairs of pentagons that share an edge: 6, 8, 8, 10
roundness (shortest over longest axis): 0.89, 0.81, 0.87, 0.65
energy above the lowest C52 cage with a closed shell (kcal/mol): 10.3, 54.7, 55.4, 109.3

* * *

# Isomers of C42 with a closed shell (±17 kJ/mol)

{"cage": "C42 no. 45", "pairs of pentagons that share an edge": "9", "roundness (shortest over longest axis)": "0.88", "energy above the lowest C42 cage with a closed shell (kJ/mol)": "0"}
{"cage": "C42 no. 33", "pairs of pentagons that share an edge": "10", "roundness (shortest over longest axis)": "0.84", "energy above the lowest C42 cage with a closed shell (kJ/mol)": "95"}
{"cage": "C42 no. 32", "pairs of pentagons that share an edge": "10", "roundness (shortest over longest axis)": "0.79", "energy above the lowest C42 cage with a closed shell (kJ/mol)": "111"}
{"cage": "C42 no. 39", "pairs of pentagons that share an edge": "10", "roundness (shortest over longest axis)": "0.81", "energy above the lowest C42 cage with a closed shell (kJ/mol)": "116"}
{"cage": "C42 no. 44", "pairs of pentagons that share an edge": "10", "roundness (shortest over longest axis)": "0.83", "energy above the lowest C42 cage with a closed shell (kJ/mol)": "146"}
{"cage": "C42 no. 21", "pairs of pentagons that share an edge": "11", "roundness (shortest over longest axis)": "0.82", "energy above the lowest C42 cage with a closed shell (kJ/mol)": "162"}
{"cage": "C42 no. 19", "pairs of pentagons that share an edge": "11", "roundness (shortest over longest axis)": "0.77", "energy above the lowest C42 cage with a closed shell (kJ/mol)": "169"}
{"cage": "C42 no. 14", "pairs of pentagons that share an edge": "11", "roundness (shortest over longest axis)": "0.76", "energy above the lowest C42 cage with a closed shell (kJ/mol)": "187"}
{"cage": "C42 no. 31", "pairs of pentagons that share an edge": "11", "roundness (shortest over longest axis)": "0.80", "energy above the lowest C42 cage with a closed shell (kJ/mol)": "189"}
{"cage": "C42 no. 34", "pairs of pentagons that share an edge": "11", "roundness (shortest over longest axis)": "0.79", "energy above the lowest C42 cage with a closed shell (kJ/mol)": "192"}
{"cage": "C42 no. 36", "pairs of pentagons that share an edge": "11", "roundness (shortest over longest axis)": "0.81", "energy above the lowest C42 cage with a closed shell (kJ/mol)": "207"}
{"cage": "C42 no. 24", "pairs of pentagons that share an edge": "11", "roundness (shortest over longest axis)": "0.72", "energy above the lowest C42 cage with a closed shell (kJ/mol)": "216"}
{"cage": "C42 no. 43", "pairs of pentagons that share an edge": "11", "roundness (shortest over longest axis)": "0.81", "energy above the lowest C42 cage with a closed shell (kJ/mol)": "220"}
{"cage": "C42 no. 29", "pairs of pentagons that share an edge": "11", "roundness (shortest over longest axis)": "0.77", "energy above the lowest C42 cage with a closed shell (kJ/mol)": "225"}
{"cage": "C42 no. 16", "pairs of pentagons that share an edge": "12", "roundness (shortest over longest axis)": "0.73", "energy above the lowest C42 cage with a closed shell (kJ/mol)": "234"}
{"cage": "C42 no. 12", "pairs of pentagons that share an edge": "12", "roundness (shortest over longest axis)": "0.76", "energy above the lowest C42 cage with a closed shell (kJ/mol)": "244"}
{"cage": "C42 no. 27", "pairs of pentagons that share an edge": "12", "roundness (shortest over longest axis)": "0.72", "energy above the lowest C42 cage with a closed shell (kJ/mol)": "249"}
{"cage": "C42 no. 26", "pairs of pentagons that share an edge": "12", "roundness (shortest over longest axis)": "0.73", "energy above the lowest C42 cage with a closed shell (kJ/mol)": "249"}
{"cage": "C42 no. 17", "pairs of pentagons that share an edge": "12", "roundness (shortest over longest axis)": "0.74", "energy above the lowest C42 cage with a closed shell (kJ/mol)": "259"}
{"cage": "C42 no. 9", "pairs of pentagons that share an edge": "12", "roundness (shortest over longest axis)": "0.69", "energy above the lowest C42 cage with a closed shell (kJ/mol)": "273"}
{"cage": "C42 no. 30", "pairs of pentagons that share an edge": "12", "roundness (shortest over longest axis)": "0.73", "energy above the lowest C42 cage with a closed shell (kJ/mol)": "283"}
{"cage": "C42 no. 23", "pairs of pentagons that share an edge": "12", "roundness (shortest over longest axis)": "0.68", "energy above the lowest C42 cage with a closed shell (kJ/mol)": "287"}
{"cage": "C42 no. 28", "pairs of pentagons that share an edge": "12", "roundness (shortest over longest axis)": "0.69", "energy above the lowest C42 cage with a closed shell (kJ/mol)": "323"}
{"cage": "C42 no. 11", "pairs of pentagons that share an edge": "13", "roundness (shortest over longest axis)": "0.68", "energy above the lowest C42 cage with a closed shell (kJ/mol)": "330"}
{"cage": "C42 no. 37", "pairs of pentagons that share an edge": "12", "roundness (shortest over longest axis)": "0.72", "energy above the lowest C42 cage with a closed shell (kJ/mol)": "350"}
{"cage": "C42 no. 18", "pairs of pentagons that share an edge": "13", "roundness (shortest over longest axis)": "0.70", "energy above the lowest C42 cage with a closed shell (kJ/mol)": "356"}
{"cage": "C42 no. 8", "pairs of pentagons that share an edge": "13", "roundness (shortest over longest axis)": "0.65", "energy above the lowest C42 cage with a closed shell (kJ/mol)": "382"}
{"cage": "C42 no. 4", "pairs of pentagons that share an edge": "14", "roundness (shortest over longest axis)": "0.66", "energy above the lowest C42 cage with a closed shell (kJ/mol)": "396"}
{"cage": "C42 no. 2", "pairs of pentagons that share an edge": "14", "roundness (shortest over longest axis)": "0.64", "energy above the lowest C42 cage with a closed shell (kJ/mol)": "457"}
{"cage": "C42 no. 5", "pairs of pentagons that share an edge": "15", "roundness (shortest over longest axis)": "0.63", "energy above the lowest C42 cage with a closed shell (kJ/mol)": "486"}

Over 37 cages, each further pair of touching pentagons costs about 80 kJ/mol.